**Enthalpies of homolysis (calculated, isolated molecules, 298.15 K, ±0.019 eV)**

C=NCC(=O)O:

| bond | radicals formed | enthalpy of homolysis (eV) |
| --- | --- | --- |
| C-N | C=[N] + [CH2]C(=O)O | 2.941 |
| C-C | [CH2]N=C + O=[C]O | 3.415 |
| C-H | C=N[CH]C(=O)O + hydrogen atom, [H] | 3.624 |
| C-H | [CH]=NCC(=O)O + hydrogen atom, [H] | 4.280 |
| C-O | C=NC[C]=O + hydroxyl radical, [OH] | 4.764 |
| O-H | C=NCC([O])=O + hydrogen atom, [H] | 4.817 |

C=NCC(C)(C)C:

| bond | radicals formed | enthalpy of homolysis (eV) |
| --- | --- | --- |
| C-N | C=[N] + [CH2]C(C)(C)C | 3.237 |
| C-C | [CH2]N=C + tert-butyl radical, C[C](C)C | 3.274 |
| C-H | C=N[CH]C(C)(C)C + hydrogen atom, [H] | 3.737 |
| C-C | C=NC[C](C)C + methyl radical, [CH3] | 3.826 |
| C-H | [CH]=NCC(C)(C)C + hydrogen atom, [H] | 4.200 |
| C-H | [CH2]C(C)(C)CN=C + hydrogen atom, [H] | 4.445 |

C=NCC(F)(F)F:

| bond | radicals formed | enthalpy of homolysis (eV) |
| --- | --- | --- |
| C-N | C=[N] + [CH2]C(F)(F)F | 3.206 |
| C-C | [CH2]N=C + F[C](F)F | 3.751 |
| C-H | C=N[CH]C(F)(F)F + hydrogen atom, [H] | 3.909 |
| C-H | [CH]=NCC(F)(F)F + hydrogen atom, [H] | 4.251 |
| C-F | C=NC[C](F)F + fluorine atom, [F] | 5.522 |

C=NCC(F)F:

| bond | radicals formed | enthalpy of homolysis (eV) |
| --- | --- | --- |
| C-N | C=[N] + [CH2]C(F)F | 3.248 |
| C-C | [CH2]N=C + F[CH]F | 3.593 |
| C-H | C=N[CH]C(F)F + hydrogen atom, [H] | 3.981 |
| C-H | [CH]=NCC(F)F + hydrogen atom, [H] | 4.260 |
| C-H | C=NC[C](F)F + hydrogen atom, [H] | 4.457 |
| C-F | C=NC[CH]F + fluorine atom, [F] | 5.267 |

C=NCC1CC1:

| bond | radicals formed | enthalpy of homolysis (eV) |
| --- | --- | --- |
| C-N | C=[N] + [CH2]C1CC1 | 3.064 |
| C-H | C=N[CH]C1CC1 + hydrogen atom, [H] | 3.582 |
| C-C | [CH2]N=C + [CH]1CC1 | 3.750 |
| C-H | [CH]=NCC1CC1 + hydrogen atom, [H] | 4.201 |
| C-H | C=NC[C]1CC1 + hydrogen atom, [H] | 4.659 |
| C-H | C=NCC1[CH]C1 + hydrogen atom, [H] | 4.717 |

C=NCC1CCC1:

| bond | radicals formed | enthalpy of homolysis (eV) |
| --- | --- | --- |
| C-N | C=[N] + [CH2]C1CCC1 | 3.160 |
| C-C | [CH2]N=C + [CH]1CCC1 | 3.411 |
| C-H | C=N[CH]C1CCC1 + hydrogen atom, [H] | 3.694 |
| C-H | [CH]=NCC1CCC1 + hydrogen atom, [H] | 4.203 |
| C-H | C=NC[C]1CCC1 + hydrogen atom, [H] | 4.304 |
| C-H | C=NCC1C[CH]C1 + hydrogen atom, [H] | 4.330 |
| C-H | C=NCC1[CH]CC1 + hydrogen atom, [H] | 4.353 |

C=NCCC:

| bond | radicals formed | enthalpy of homolysis (eV) |
| --- | --- | --- |
| C-N | C=[N] + [CH2]CC | 3.197 |
| C-C | [CH2]N=C + ethyl radical, [CH2]C | 3.346 |
| C-H | C=N[CH]CC + hydrogen atom, [H] | 3.712 |
| C-C | [CH2]CN=C + methyl radical, [CH3] | 3.917 |
| C-H | [CH]=NCCC + hydrogen atom, [H] | 4.202 |
| C-H | C=NC[CH]C + hydrogen atom, [H] | 4.334 |
| C-H | [CH2]CCN=C + hydrogen atom, [H] | 4.403 |

C=NCCC(C)=O:

| bond | radicals formed | enthalpy of homolysis (eV) |
| --- | --- | --- |
| C-C | [CH2]N=C + [CH2]C(C)=O | 3.163 |
| C-N | C=[N] + [CH2]CC(C)=O | 3.219 |
| C-C | [CH2]CN=C + acetyl radical, C[C]=O | 3.685 |
| C-C | C=NCC[C]=O + methyl radical, [CH3] | 3.688 |
| C-H | C=N[CH]CC(C)=O + hydrogen atom, [H] | 3.751 |
| C-H | C=NC[CH]C(C)=O + hydrogen atom, [H] | 4.058 |
| C-H | [CH2]C(=O)CCN=C + hydrogen atom, [H] | 4.182 |
| C-H | [CH]=NCCC(C)=O + hydrogen atom, [H] | 4.246 |